**Torsional energies, computed (gas phase, the rest relaxed at each angle, atoms numbered as in the SMILES, hydrogens last, from a machine-learned potential, ±0.1 kcal/mol)**

CC[Si](C)(C)C:

| C1-C2-Si3-C4 angle (degrees) | torsional energy (kcal/mol) |
| --- | --- |
| 0 | 1.9 |
| 30 | 0.8 |
| 60 | 0.0 |
| 90 | 0.8 |
| 120 | 1.9 |
| 150 | 0.8 |
| 180 | 0.0 |
| 210 | 0.8 |
| 240 | 1.9 |
| 270 | 0.8 |
| 300 | 0.0 |
| 330 | 0.8 |

O=C1CC[C@@H](C2CC2)N1:

| C4-C5-C6-C7 angle (degrees) | torsional energy (kcal/mol) |
| --- | --- |
| 0 | 3.1 |
| 30 | 4.3 |
| 60 | 1.6 |
| 90 | 1.4 |
| 120 | 4.0 |
| 150 | 4.2 |
| 180 | 0.9 |
| 210 | 0.1 |
| 240 | 2.8 |
| 270 | 4.6 |
| 300 | 3.1 |
| 330 | 1.7 |